Calculated effects of one substituent (gas phase, 298.15 K, ±0.03 eV)

Addition of hydrogen cyanide to the carbonyl group with C#N:

{"substituent": "dimethylamino", "molecule": "CC(=O)NCC(CC=O)N(C)C", "product": "CC(=O)NCC(CC(O)C#N)N(C)C", "reaction_enthalpy_ev": -0.575}
{"substituent": "cyano", "molecule": "CC(=O)NCC(C#N)CC=O", "product": "CC(=O)NCC(C#N)CC(O)C#N", "reaction_enthalpy_ev": -0.654}
{"substituent": "methyl", "molecule": "CC(=O)NCC(C)CC=O", "product": "CC(=O)NCC(C)CC(O)C#N", "reaction_enthalpy_ev": -0.709}
{"substituent": "H", "molecule": "CC(=O)NCCCC=O", "product": "CC(=O)NCCCC(O)C#N", "reaction_enthalpy_ev": -0.615}
{"substituent": "isopropyl", "molecule": "CC(=O)NCC(CC=O)C(C)C", "product": "CC(=O)NCC(CC(O)C#N)C(C)C", "reaction_enthalpy_ev": -0.549}
{"substituent": "hydroxy", "molecule": "CC(=O)NCC(O)CC=O", "product": "CC(=O)NCC(O)CC(O)C#N", "reaction_enthalpy_ev": -0.534}

Bond dissociation enthalpy:

{"substituent": "4-nitrophenyl", "molecule": "NC(=S)Cc1ccc([N+](=O)[O-])cc1", "product": "N[C]=S + [CH2]c1ccc([N+](=O)[O-])cc1", "bond_dissociation_enthalpy_ev": 3.108}
{"substituent": "mercapto", "molecule": "NC(=S)CS", "product": "N[C]=S + [CH2]S", "bond_dissociation_enthalpy_ev": 3.454}
{"substituent": "phenoxy", "molecule": "NC(=S)COc1ccccc1", "product": "N[C]=S + [CH2]Oc1ccccc1", "bond_dissociation_enthalpy_ev": 3.666}
{"substituent": "difluoromethyl", "molecule": "NC(=S)CC(F)F", "product": "N[C]=S + [CH2]C(F)F", "bond_dissociation_enthalpy_ev": 3.742}
{"substituent": "chloromethyl", "molecule": "NC(=S)CCCl", "product": "N[C]=S + [CH2]CCl", "bond_dissociation_enthalpy_ev": 3.670}
{"substituent": "4-aminophenyl", "molecule": "NC(=S)Cc1ccc(N)cc1", "product": "N[C]=S + [CH2]c1ccc(N)cc1", "bond_dissociation_enthalpy_ev": 3.178}
{"substituent": "methoxymethyl", "molecule": "COCCC(N)=S", "product": "[CH2]COC + N[C]=S", "bond_dissociation_enthalpy_ev": 3.809}
{"substituent": "tert-butyl", "molecule": "CC(C)(C)CC(N)=S", "product": "[CH2]C(C)(C)C + N[C]=S", "bond_dissociation_enthalpy_ev": 3.674}
{"substituent": "2-hydroxyethyl", "molecule": "NC(=S)CCCO", "product": "N[C]=S + [CH2]CCO", "bond_dissociation_enthalpy_ev": 3.787}
{"substituent": "2-oxopropyl", "molecule": "CC(=O)CCC(N)=S", "product": "[CH2]CC(C)=O + N[C]=S", "bond_dissociation_enthalpy_ev": 3.813}
{"substituent": "formyl", "molecule": "NC(=S)CC=O", "product": "N[C]=S + [CH2]C=O", "bond_dissociation_enthalpy_ev": 3.392}
{"substituent": "isopropyl", "molecule": "CC(C)CC(N)=S", "product": "[CH2]C(C)C + N[C]=S", "bond_dissociation_enthalpy_ev": 3.715}
{"substituent": "fluoromethyl", "molecule": "NC(=S)CCF", "product": "N[C]=S + [CH2]CF", "bond_dissociation_enthalpy_ev": 3.743}
{"substituent": "4-(trifluoromethyl)phenyl", "molecule": "NC(=S)Cc1ccc(C(F)(F)F)cc1", "product": "N[C]=S + [CH2]c1ccc(C(F)(F)F)cc1", "bond_dissociation_enthalpy_ev": 3.154}
{"substituent": "fluoro", "molecule": "NC(=S)CF", "product": "N[C]=S + [CH2]F", "bond_dissociation_enthalpy_ev": 3.788}
{"substituent": "4-chlorophenyl", "molecule": "NC(=S)Cc1ccc(Cl)cc1", "product": "N[C]=S + [CH2]c1ccc(Cl)cc1", "bond_dissociation_enthalpy_ev": 3.159}
{"substituent": "phenyl", "molecule": "NC(=S)Cc1ccccc1", "product": "N[C]=S + [CH2]c1ccccc1", "bond_dissociation_enthalpy_ev": 3.190}
{"substituent": "dimethylphosphino", "molecule": "CP(C)CC(N)=S", "product": "[CH2]P(C)C + N[C]=S", "bond_dissociation_enthalpy_ev": 3.549}
{"substituent": "allyl", "molecule": "C=CCCC(N)=S", "product": "[CH2]CC=C + N[C]=S", "bond_dissociation_enthalpy_ev": 3.704}
{"substituent": "bromo", "molecule": "NC(=S)CBr", "product": "N[C]=S + [CH2]Br", "bond_dissociation_enthalpy_ev": 3.661}
{"substituent": "amino", "molecule": "NCC(N)=S", "product": "[CH2]N + N[C]=S", "bond_dissociation_enthalpy_ev": 3.499}
{"substituent": "isopropenyl", "molecule": "C=C(C)CC(N)=S", "product": "[CH2]C(=C)C + N[C]=S", "bond_dissociation_enthalpy_ev": 3.168}
{"substituent": "hydroxymethyl", "molecule": "NC(=S)CCO", "product": "N[C]=S + [CH2]CO", "bond_dissociation_enthalpy_ev": 3.801}

Hydrolysis of the C(=O)-N bond with O:

{"substituent": "methoxycarbonyl", "molecule": "COC(=O)C(N)C(=O)NCS(C)(=O)=O", "product": "COC(=O)C(N)C(=O)O + CS(=O)(=O)CN", "reaction_enthalpy_ev": 0.372}
{"substituent": "isopropyl", "molecule": "CC(C)C(N)C(=O)NCS(C)(=O)=O", "product": "CC(C)C(N)C(=O)O + CS(=O)(=O)CN", "reaction_enthalpy_ev": 0.348}
{"substituent": "nitro", "molecule": "CS(=O)(=O)CNC(=O)C(N)[N+](=O)[O-]", "product": "CS(=O)(=O)CN + NC(C(=O)O)[N+](=O)[O-]", "reaction_enthalpy_ev": 0.368}
{"substituent": "chloro", "molecule": "CS(=O)(=O)CNC(=O)C(N)Cl", "product": "CS(=O)(=O)CN + NC(Cl)C(=O)O", "reaction_enthalpy_ev": 0.291}
{"substituent": "mercapto", "molecule": "CS(=O)(=O)CNC(=O)C(N)S", "product": "CS(=O)(=O)CN + NC(S)C(=O)O", "reaction_enthalpy_ev": 0.336}
{"substituent": "cyclopropyl", "molecule": "CS(=O)(=O)CNC(=O)C(N)C1CC1", "product": "CS(=O)(=O)CN + NC(C(=O)O)C1CC1", "reaction_enthalpy_ev": 0.331}
{"substituent": "H", "molecule": "CS(=O)(=O)CNC(=O)CN", "product": "CS(=O)(=O)CN + NCC(=O)O", "reaction_enthalpy_ev": 0.310}
{"substituent": "hydroxy", "molecule": "CS(=O)(=O)CNC(=O)C(N)O", "product": "CS(=O)(=O)CN + NC(O)C(=O)O", "reaction_enthalpy_ev": 0.387}
{"substituent": "dimethylamino", "molecule": "CN(C)C(N)C(=O)NCS(C)(=O)=O", "product": "CN(C)C(N)C(=O)O + CS(=O)(=O)CN", "reaction_enthalpy_ev": 0.413}
{"substituent": "acetoxy", "molecule": "CC(=O)OC(N)C(=O)NCS(C)(=O)=O", "product": "CC(=O)OC(N)C(=O)O + CS(=O)(=O)CN", "reaction_enthalpy_ev": 0.389}
{"substituent": "ethynyl", "molecule": "C#CC(N)C(=O)NCS(C)(=O)=O", "product": "C#CC(N)C(=O)O + CS(=O)(=O)CN", "reaction_enthalpy_ev": 0.367}
{"substituent": "amino", "molecule": "CS(=O)(=O)CNC(=O)C(N)N", "product": "CS(=O)(=O)CN + NC(N)C(=O)O", "reaction_enthalpy_ev": 0.366}
{"substituent": "hydroxymethyl", "molecule": "CS(=O)(=O)CNC(=O)C(N)CO", "product": "CS(=O)(=O)CN + NC(CO)C(=O)O", "reaction_enthalpy_ev": 0.382}
{"substituent": "cyano", "molecule": "CS(=O)(=O)CNC(=O)C(N)C#N", "product": "CS(=O)(=O)CN + N#CC(N)C(=O)O", "reaction_enthalpy_ev": 0.357}
{"substituent": "tert-butyl", "molecule": "CC(C)(C)C(N)C(=O)NCS(C)(=O)=O", "product": "CC(C)(C)C(N)C(=O)O + CS(=O)(=O)CN", "reaction_enthalpy_ev": 0.328}
{"substituent": "methylsulfonyl", "molecule": "CS(=O)(=O)CNC(=O)C(N)S(C)(=O)=O", "product": "CS(=O)(=O)C(N)C(=O)O + CS(=O)(=O)CN", "reaction_enthalpy_ev": 0.461}
{"substituent": "fluoro", "molecule": "CS(=O)(=O)CNC(=O)C(N)F", "product": "CS(=O)(=O)CN + NC(F)C(=O)O", "reaction_enthalpy_ev": 0.314}
{"substituent": "trifluoromethyl", "molecule": "CS(=O)(=O)CNC(=O)C(N)C(F)(F)F", "product": "CS(=O)(=O)CN + NC(C(=O)O)C(F)(F)F", "reaction_enthalpy_ev": 0.347}
{"substituent": "methyl", "molecule": "CC(N)C(=O)NCS(C)(=O)=O", "product": "CC(N)C(=O)O + CS(=O)(=O)CN", "reaction_enthalpy_ev": 0.347}
{"substituent": "carboxy", "molecule": "CS(=O)(=O)CNC(=O)C(N)C(=O)O", "product": "CS(=O)(=O)CN + NC(C(=O)O)C(=O)O", "reaction_enthalpy_ev": 0.349}
{"substituent": "methoxy", "molecule": "COC(N)C(=O)NCS(C)(=O)=O", "product": "COC(N)C(=O)O + CS(=O)(=O)CN", "reaction_enthalpy_ev": 0.381}
{"substituent": "allyl", "molecule": "C=CCC(N)C(=O)NCS(C)(=O)=O", "product": "C=CCC(N)C(=O)O + CS(=O)(=O)CN", "reaction_enthalpy_ev": 0.307}
{"substituent": "phenyl", "molecule": "CS(=O)(=O)CNC(=O)C(N)c1ccccc1", "product": "CS(=O)(=O)CN + NC(C(=O)O)c1ccccc1", "reaction_enthalpy_ev": 0.446}
{"substituent": "methylthio", "molecule": "CSC(N)C(=O)NCS(C)(=O)=O", "product": "CS(=O)(=O)CN + CSC(N)C(=O)O", "reaction_enthalpy_ev": 0.323}
{"substituent": "vinyl", "molecule": "C=CC(N)C(=O)NCS(C)(=O)=O", "product": "C=CC(N)C(=O)O + CS(=O)(=O)CN", "reaction_enthalpy_ev": 0.361}
{"substituent": "aminomethyl", "molecule": "CS(=O)(=O)CNC(=O)C(N)CN", "product": "CS(=O)(=O)CN + NCC(N)C(=O)O", "reaction_enthalpy_ev": 0.294}
{"substituent": "bromo", "molecule": "CS(=O)(=O)CNC(=O)C(N)Br", "product": "CS(=O)(=O)CN + NC(Br)C(=O)O", "reaction_enthalpy_ev": 0.346}
{"substituent": "benzyl", "molecule": "CS(=O)(=O)CNC(=O)C(N)Cc1ccccc1", "product": "CS(=O)(=O)CN + NC(Cc1ccccc1)C(=O)O", "reaction_enthalpy_ev": 0.381}
{"substituent": "acetyl", "molecule": "CC(=O)C(N)C(=O)NCS(C)(=O)=O", "product": "CC(=O)C(N)C(=O)O + CS(=O)(=O)CN", "reaction_enthalpy_ev": 0.319}
{"substituent": "ethyl", "molecule": "CCC(N)C(=O)NCS(C)(=O)=O", "product": "CCC(N)C(=O)O + CS(=O)(=O)CN", "reaction_enthalpy_ev": 0.338}
{"substituent": "formyl", "molecule": "CS(=O)(=O)CNC(=O)C(N)C=O", "product": "CS(=O)(=O)CN + NC(C=O)C(=O)O", "reaction_enthalpy_ev": 0.338}